Computed conformers (gas phase, atoms numbered as in the SMILES, hydrogens last, ±0.1 kcal/mol)

CC(=O)c1cccc(C(=O)NCS(C)(=O)=O)c1:

| conformer | shape | ΔE (kcal/mol) |
| --- | --- | --- |
| 1 | C1-C2-C4-C5 -179°; C7-C8-C9-O10 -162°; C8-C9-N11-C12 176°; C9-N11-C12-S13 -97°; N11-C12-S13-C14 70° | 0.00 |
| 2 | C1-C2-C4-C5 -179°; C7-C8-C9-O10 165°; C8-C9-N11-C12 -175°; C9-N11-C12-S13 98°; N11-C12-S13-C14 -69° | 0.01 |
| 3 | C1-C2-C4-C5 -180°; C7-C8-C9-O10 -153°; C8-C9-N11-C12 -170°; C9-N11-C12-S13 98°; N11-C12-S13-C14 -70° | 0.05 |
| 4 | C1-C2-C4-C5 178°; C7-C8-C9-O10 -28°; C8-C9-N11-C12 170°; C9-N11-C12-S13 -97°; N11-C12-S13-C14 71° | 0.30 |
| 5 | C1-C2-C4-C5 -1°; C7-C8-C9-O10 153°; C8-C9-N11-C12 174°; C9-N11-C12-S13 -96°; N11-C12-S13-C14 71° | 1.05 |

NC1C=CC=C1:

| conformer | shape | ΔE (kcal/mol) |
| --- | --- | --- |
| 1 | H7-N1-C2-C3 -60° | 0.00 |
| 2 | H7-N1-C2-C3 64° | 1.85 |

CC(=O)NCNC(=O)CCO:

| conformer | shape | ΔE (kcal/mol) |
| --- | --- | --- |
| 1 | C1-C2-N4-C5 175°; C2-N4-C5-N6 -69°; N4-C5-N6-C7 -71°; C5-N6-C7-O8 -9°; N6-C7-C9-C10 162°; hydrogen bond O11-H···O8 2.04 Å | 0.00 |
| 2 | C1-C2-N4-C5 171°; C2-N4-C5-N6 -67°; N4-C5-N6-C7 -71°; C5-N6-C7-O8 -6°; N6-C7-C9-C10 -159°; hydrogen bond O11-H···O8 2.03 Å | 0.03 |
| 3 | C1-C2-N4-C5 171°; C2-N4-C5-N6 -73°; N4-C5-N6-C7 -65°; C5-N6-C7-O8 -5°; N6-C7-C9-C10 27°; hydrogen bond N6-H···O11 2.03 Å | 2.23 |
| 4 | C1-C2-N4-C5 174°; C2-N4-C5-N6 -78°; N4-C5-N6-C7 -66°; C5-N6-C7-O8 -5°; N6-C7-C9-C10 -41°; hydrogen bond N6-H···O11 2.05 Å | 2.53 |
| 5 | C1-C2-N4-C5 -174°; C2-N4-C5-N6 70°; N4-C5-N6-C7 69°; C5-N6-C7-O8 9°; N6-C7-C9-C10 -168° | 3.34 |

C1CC[C@H]2CSC[C@H]3CCCC[C@H]3C[C@@H]2CC1:

| conformer | shape | ΔE (kcal/mol) |
| --- | --- | --- |
| 1 | C7 on C8 equatorial; C14 on C13 axial | 0.00 |
| 2 | C7 on C8 axial; C14 on C13 equatorial | 3.06 |
| 3 | C7 on C8 axial; C14 on C13 equatorial | 5.52 |
| 4 | differs in other angles | 6.80 |

C[P@](CC(F)(F)F)c1nnnn1[C@H](O)[C@H]1CCN[C@@H]1N:

| conformer | shape | ΔE (kcal/mol) |
| --- | --- | --- |
| 1 | C1-P2-C3-C4 90°; P2-C3-C4-F5 63°; C1-P2-C8-N9 -2°; N11-N12-C13-O14 89°; N12-C13-O14-H27 -104°; hydrogen bond O14-H···N20 1.88 Å | 0.00 |
| 2 | C1-P2-C3-C4 166°; P2-C3-C4-F5 -67°; C1-P2-C8-N9 89°; N11-N12-C13-O14 -154°; N12-C13-O14-H27 -135°; hydrogen bond O14-H···N18 1.79 Å | 0.69 |
| 3 | C1-P2-C3-C4 88°; P2-C3-C4-F5 62°; C1-P2-C8-N9 97°; N11-N12-C13-O14 -160°; N12-C13-O14-H27 -137°; hydrogen bond O14-H···N18 1.82 Å | 0.70 |
| 4 | C1-P2-C3-C4 91°; P2-C3-C4-F5 64°; C1-P2-C8-N9 1°; N11-N12-C13-O14 92°; N12-C13-O14-H27 -103°; hydrogen bond O14-H···N20 1.93 Å | 1.30 |
| 5 | C1-P2-C3-C4 85°; P2-C3-C4-F5 -179°; C1-P2-C8-N9 67°; N11-N12-C13-O14 66°; N12-C13-O14-H27 -64° | 4.80 |